Calculated bonds broken and formed (isolated molecules, 298.15 K, bond dissociation enthalpies in kJ/mol, ±1.9 kJ/mol):

2-aminomethylfuran (NCc1ccco1) + hydrogen bromide (Br) -> 2-bromofuran (Brc1ccco1) + methylamine (CN); broken C-C in 2-aminomethylfuran (NCc1ccco1) 438.0, Br-H in hydrogen bromide (Br) 364.7; formed C-Br in 2-bromofuran (Brc1ccco1) 359.6, C-H in methylamine (CN) 387.8; ΔH 802.7 - 747.4 = 55.3 kJ/mol

CN(C)N1CCCCC1 + hydrogen chloride (Cl) -> CN(C)N1CCC(Cl)CC1 + hydrogen ([H][H]); broken C-H in CN(C)N1CCCCC1 415.3, Cl-H in hydrogen chloride (Cl) 431.1; formed C-Cl in CN(C)N1CCC(Cl)CC1 359.8, H-H in hydrogen ([H][H]) 435.4; ΔH 846.4 - 795.2 = 51.2 kJ/mol

O=Cc1cnco1 + hydrogen chloride (Cl) -> O=Cc1cnc(Cl)o1 + hydrogen ([H][H]); broken C-H in O=Cc1cnco1 499.6, Cl-H in hydrogen chloride (Cl) 431.1; formed C-Cl in O=Cc1cnc(Cl)o1 416.8, H-H in hydrogen ([H][H]) 435.4; ΔH 930.7 - 852.2 = 78.5 kJ/mol